# Isomers of C9H16N2O2, computed (isolated molecules, 298.15 K, ±1 kJ/mol)

isomer: relative enthalpy (kJ/mol)
- N#C[C@@H]1CCCC[C@@H](NO)[C@@H](O)C1: 0
- N#C[C@@H]1CCCC[C@H](NO)[C@@H](O)C1: 2
- N#C[C@@H]1CCCC[C@@H](NO)[C@H](O)C1: 3
- N#C[C@@H]1CCCC[C@H](NO)[C@H](O)C1: 7